Torsional energies, calculated (gas phase, the rest relaxed at each angle, atoms numbered as in the SMILES, hydrogens last, ±0.1 kcal/mol):

CP(C)[C@@H]1CCCO1:

C1-P2-C4-C5 angle (degrees): torsional energy (kcal/mol)
-165: 0.6
-150: 1.9
-135: 3.8
-120: 5.2
-105: 5.0
-90: 4.3
-75: 3.4
-60: 2.8
-45: 2.7
-30: 3.5
-15: 5.1
0: 6.3
15: 5.8
30: 4.3
45: 2.3
60: 0.6
75: 0.0
90: 0.9
105: 2.7
120: 4.2
135: 4.4
150: 3.2
165: 1.7
180: 0.7

N#C[C@H]1C=C[C@@H]([N+](=O)[O-])C=C1:

C5-C6-N7-O8 angle (degrees): torsional energy (kcal/mol)
-165: 0.0
-150: 0.3
-135: 0.6
-120: 0.7
-105: 0.6
-90: 0.4
-75: 0.1
-60: 0.0
-45: 0.2
-30: 0.3
-15: 0.3
0: 0.0
15: 0.0
30: 0.2
45: 0.5
60: 0.7
75: 0.6
90: 0.3
105: 0.0
120: 0.0
135: 0.2
150: 0.3
165: 0.3
180: 0.1

N#Cc1ccc([C@@H]2CC2=O)cc1:

C5-C6-C7-C8 angle (degrees): torsional energy (kcal/mol)
-165: 0.3
-150: 0.1
-135: 0.0
-120: 0.0
-105: 0.0
-90: 0.1
-75: 0.2
-60: 0.3
-45: 0.3
-30: 0.3
-15: 0.4
0: 0.5
15: 0.4
30: 0.1
45: 0.0
60: 0.0
75: 0.1
90: 0.1
105: 0.2
120: 0.3
135: 0.3
150: 0.3
165: 0.4
180: 0.5

[C-]#[N+]CCC#N:

N2-C3-C4-C5 angle (degrees): torsional energy (kcal/mol)
-165: 0.5
-150: 1.7
-135: 3.0
-120: 3.6
-105: 3.2
-90: 2.0
-75: 1.1
-60: 0.9
-45: 1.9
-30: 3.5
-15: 5.2
0: 5.9
15: 5.2
30: 3.5
45: 1.9
60: 0.9
75: 1.1
90: 2.0
105: 3.2
120: 3.6
135: 3.0
150: 1.7
165: 0.5
180: 0.0

CN(C)C(=O)CF:

C1-N2-C4-O5 angle (degrees): torsional energy (kcal/mol)
-165: 0.0
-150: 0.5
-135: 1.8
-120: 4.3
-105: 7.7
-90: 11.7
-75: 12.1
-60: 8.1
-45: 4.3
-30: 1.6
-15: 0.2
0: 0.0
15: 0.2
30: 1.6
45: 4.3
60: 8.1
75: 12.1
90: 11.7
105: 7.7
120: 4.3
135: 1.8
150: 0.5
165: 0.0
180: 0.0